Calculated reaction energies (isolated molecules, 298.15 K, from a machine-learned potential, ±0.03 eV)

reaction: type; heat of reaction (eV)
CC(=O)OCCc1ccc(C#N)cc1 + ClCl (chlorine) → CC(=O)OC(Cl)Cc1ccc(C#N)cc1 + Cl (hydrogen chloride): chlorination of a saturated carbon; -1.318
CC(=O)OCCc1ccc(C#N)cc1 + ClCl (chlorine) → CC(=O)OCCc1ccc(C#N)c(Cl)c1 + Cl (hydrogen chloride): chlorination of the aromatic ring; -1.186
C=CC1CCCC(OP(=O)(OC)OC)C1 + Br (hydrogen bromide) → COP(=O)(OC)OC1CCCC(CCBr)C1: addition of hydrogen bromide to the C=C bond; -0.688
C=CC1CCCC(OP(=O)(OC)OC)C1 + Cl (hydrogen chloride) → COP(=O)(OC)OC1CCCC(C(C)Cl)C1: addition of hydrogen chloride to the C=C bond; -0.705
SC1COOC1 + ClCl (chlorine) → SC1COOC1Cl + Cl (hydrogen chloride): chlorination of a saturated carbon; -1.413
SC1COOC1 + ClCl (chlorine) → SC1(Cl)COOC1 + Cl (hydrogen chloride): chlorination of a saturated carbon; -1.188
CCC1COC(N)C1 + ClCl (chlorine) → NC1CC(CCCl)CO1 + Cl (hydrogen chloride): chlorination of a saturated carbon; -1.237
CCC1COC(N)C1 + ClCl (chlorine) → CCC1CC(N)OC1Cl + Cl (hydrogen chloride): chlorination of a saturated carbon; -1.592